Reaction enthalpies from bond strengths (computed, gas phase, 298.15 K, bond dissociation enthalpies in kJ/mol, ±2 kJ/mol)

CC(C)C1CCN([N+](=O)[O-])CC1 + N -> CC(C)C1CCN(N)CC1 + O=[NH+][O-]; broken N-N in CC(C)C1CCN([N+](=O)[O-])CC1 203.8, N-H in N 448.6; formed N-N in CC(C)C1CCN(N)CC1 268.9, N-H in O=[NH+][O-] 294.5; ΔH 652.4 - 563.4 = 89.0 kJ/mol